**Reaction energies, computed (isolated molecules, 298.15 K, from a machine-learned potential, ±0.7 kcal/mol)**

reaction	type	heat of reaction (kcal/mol)
C=CC=CC=CCC=C + water (O) = C=CC=CC(O)CCC=C	addition of water to the C=C bond	-5.2
CSCC(=O)N(C)CC=O + hydrogen ([H][H]) = CSCC(=O)N(C)CCO	hydrogenation of the C=O bond	-19.3
COC(=O)N1CCC(Cl)CC1 + water (O) = COC(=O)N1CCC(O)CC1 + hydrogen chloride (Cl)	exchange of chlorine for hydroxyl	5.7
NCC(O)C=CC(=O)c1cccs1 + hydrogen bromide (Br) = NCC(O)CC(Br)C(=O)c1cccs1	addition of hydrogen bromide to the C=C bond	-12.3
C=CC=C(C=O)C(F)(F)F + hydroxylamine (NO) = C=CC=C(C=NO)C(F)(F)F + water (O)	oxime formation	-13.6
C=CCN1CC1c1ccc(C(F)(F)F)cc1 + hydrogen chloride (Cl) = FC(F)(F)c1ccc(C2CN2CCCCl)cc1	addition of hydrogen chloride to the C=C bond	-15.1
C=CC(OC=C[SiH3])c1ccc(N)cc1 + nitric acid (O[N+](=O)[O-]) = C=CC(OC=C[SiH3])c1ccc(N)c([N+](=O)[O-])c1 + water (O)	nitration of the aromatic ring with nitric acid	-32.1
O=S(=O)(NCS)c1cccc(C(F)(F)F)c1 + chlorine (ClCl) = O=S(=O)(NCS)c1cc(Cl)cc(C(F)(F)F)c1 + hydrogen chloride (Cl)	chlorination of the aromatic ring	-27.5
C#CCc1cc(CC(=O)O)n[nH]1 + hydrogen ([H][H]) = C=CCc1cc(CC(=O)O)n[nH]1	hydrogenation of the C#C bond to C=C	-41.3
C1=CC(c2ccccc2)CO1 + water (O) = OC1CC(c2ccccc2)CO1	addition of water to the C=C bond	-15.6
O=Cc1cc2cccc(S)c2[nH]1 + methanol (CO) = COC(O)c1cc2cccc(S)c2[nH]1	addition of methanol to the carbonyl group	-7.3